**Effects of one substituent (calculated, gas phase, 298.15 K, ±3 kJ/mol)**

Bond dissociation enthalpy

substituent: molecule, product, bond dissociation enthalpy (kJ/mol)
- propargyl: C#CCc1cc(-c2ccc(Cl)cc2)[nH]n1, C#CCC1=N[N]C(c2ccc(Cl)cc2)=C1 + [H], 411
- 2-hydroxyethyl: OCCc1cc(-c2ccc(Cl)cc2)[nH]n1, OCCC1=N[N]C(c2ccc(Cl)cc2)=C1 + [H], 411
- trimethylsilyl: C[Si](C)(C)c1cc(-c2ccc(Cl)cc2)[nH]n1, C[Si](C)(C)C1=N[N]C(c2ccc(Cl)cc2)=C1 + [H], 414
- vinyl: C=Cc1cc(-c2ccc(Cl)cc2)[nH]n1, C=CC1=N[N]C(c2ccc(Cl)cc2)=C1 + [H], 400
- fluoromethyl: FCc1cc(-c2ccc(Cl)cc2)[nH]n1, FCC1=N[N]C(c2ccc(Cl)cc2)=C1 + [H], 415
- H: Clc1ccc(-c2ccn[nH]2)cc1, Clc1ccc(C2=CC=N[N]2)cc1 + [H], 419

- cyclopropyl: C#Cc1ccc(C2CC2)s1, C#Cc1c[c]c(C2CC2)s1 + [H], 483
- carbamoyl: C#Cc1ccc(C(N)=O)s1, C#Cc1c[c]c(C(N)=O)s1 + [H], 480
- methyl: C#Cc1ccc(C)s1, C#Cc1c[c]c(C)s1 + [H], 483
- methoxycarbonyl: C#Cc1ccc(C(=O)OC)s1, C#Cc1c[c]c(C(=O)OC)s1 + [H], 490
- methoxy: C#Cc1ccc(OC)s1, C#Cc1c[c]c(OC)s1 + [H], 487
- amino: C#Cc1ccc(N)s1, C#Cc1c[c]c(N)s1 + [H], 487
- ethyl: C#Cc1ccc(CC)s1, C#Cc1c[c]c(CC)s1 + [H], 483
- benzyl: C#Cc1ccc(Cc2ccccc2)s1, C#Cc1c[c]c(Cc2ccccc2)s1 + [H], 484
- ethynyl: C#Cc1ccc(C#C)s1, C#Cc1[c]cc(C#C)s1 + [H], 489
- bromo: C#Cc1ccc(Br)s1, C#Cc1c[c]c(Br)s1 + [H], 490
- dimethylamino: C#Cc1ccc(N(C)C)s1, C#Cc1c[c]c(N(C)C)s1 + [H], 485
- acetyl: C#Cc1ccc(C(C)=O)s1, C#Cc1c[c]c(C(C)=O)s1 + [H], 483
- aminomethyl: C#Cc1ccc(CN)s1, C#Cc1c[c]c(CN)s1 + [H], 482
- formyl: C#Cc1ccc(C=O)s1, C#Cc1c[c]c(C=O)s1 + [H], 486
- hydroxymethyl: C#Cc1ccc(CO)s1, C#Cc1c[c]c(CO)s1 + [H], 484
- H: C#Cc1cccs1, C#Cc1c[c]cs1 + [H], 484
- fluoro: C#Cc1ccc(F)s1, C#Cc1c[c]c(F)s1 + [H], 494
- acetoxy: C#Cc1ccc(OC(C)=O)s1, C#Cc1c[c]c(OC(C)=O)s1 + [H], 487
- vinyl: C#Cc1ccc(C=C)s1, C#Cc1c[c]c(C=C)s1 + [H], 485
- methylthio: C#Cc1ccc(SC)s1, C#Cc1c[c]c(SC)s1 + [H], 487

Exchange of bromine for amino with N

substituent: molecule, product, reaction enthalpy (kJ/mol)
- carbamoyl: NC(=O)CCC(Br)Cc1ccccc1, NC(=O)CCC(N)Cc1ccccc1 + Br, 24
- H: CCC(Br)Cc1ccccc1, CCC(N)Cc1ccccc1 + Br, 22
- methyl: CCCC(Br)Cc1ccccc1, CCCC(N)Cc1ccccc1 + Br, 21
- methoxy: COCCC(Br)Cc1ccccc1, COCCC(N)Cc1ccccc1 + Br, 23
- isopropenyl: C=C(C)CCC(Br)Cc1ccccc1, C=C(C)CCC(N)Cc1ccccc1 + Br, 25
- methylthio: CSCCC(Br)Cc1ccccc1, CSCCC(N)Cc1ccccc1 + Br, 20